# Conformers, calculated (gas phase, atoms numbered as in the SMILES, hydrogens last, from a machine-learned potential, ±0.4 kJ/mol)

## N=C(CCl)C(=O)O

conformer,shape,energy above the lowest (kJ/mol)
1,N1-C2-C3-Cl4 -1°; N1-C2-C5-O6 180°; C2-C5-O7-H11 0°; hydrogen bond O7-H···N1 2.02 Å,0.00
2,N1-C2-C3-Cl4 110°; N1-C2-C5-O6 -10°; C2-C5-O7-H11 -180°,15.28
3,N1-C2-C3-Cl4 0°; N1-C2-C5-O6 -180°; C2-C5-O7-H11 180°,16.33
4,N1-C2-C3-Cl4 -109°; N1-C2-C5-O6 -164°; C2-C5-O7-H11 -178°,16.80

11
N=C(CCl)C(=O)O conformer 1, 0.00 kJ/mol
N 0.947 -0.791 -0.860
C 0.152 -0.119 -0.138
C -0.064 1.366 -0.112
Cl 0.982 2.209 -1.265
C -0.707 -0.895 0.837
O -1.489 -0.350 1.568
O -0.513 -2.208 0.804
H 1.485 -0.191 -1.486
H -1.099 1.592 -0.357
H 0.137 1.752 0.883
H 0.169 -2.366 0.127

11
N=C(CCl)C(=O)O conformer 2, 15.28 kJ/mol
N -0.201 -0.948 1.600
C -0.141 -0.246 0.545
C -0.866 1.060 0.465
Cl 0.319 2.397 0.460
C 0.664 -0.727 -0.642
O 1.410 -1.666 -0.593
O 0.421 -0.014 -1.750
H 0.365 -1.790 1.473
H -1.446 1.149 -0.447
H -1.492 1.174 1.342
H 0.966 -0.390 -2.453

11
N=C(CCl)C(=O)O conformer 3, 16.33 kJ/mol
N -0.803 -1.263 -0.750
C -0.157 -0.302 -0.239
C 0.985 0.481 -0.842
Cl 1.396 -0.087 -2.467
C -0.508 0.182 1.143
O 0.083 1.095 1.665
O -1.511 -0.483 1.713
H -0.440 -1.464 -1.683
H 0.724 1.533 -0.906
H 1.869 0.392 -0.217
H -1.637 -0.084 2.583

11
N=C(CCl)C(=O)O conformer 4, 16.80 kJ/mol
N -1.355 -0.667 0.821
C -0.327 -0.350 0.146
C 0.578 -1.408 -0.398
Cl 2.119 -1.381 0.504
C 0.048 1.070 -0.199
O 0.844 1.361 -1.049
O -0.639 1.969 0.526
H -1.852 0.171 1.120
H 0.821 -1.228 -1.440
H 0.123 -2.380 -0.255
H -0.360 2.842 0.223

## N=C(CCl)CCCO

conformer,shape,energy above the lowest (kJ/mol)
1,N1-C2-C3-Cl4 -4°; N1-C2-C5-C6 84°; C2-C5-C6-C7 -53°; C5-C6-C7-O8 -48°; C6-C7-O8-H18 78°; hydrogen bond O8-H···N1 2.11 Å,0.00
2,N1-C2-C3-Cl4 125°; N1-C2-C5-C6 -78°; C2-C5-C6-C7 51°; C5-C6-C7-O8 49°; C6-C7-O8-H18 -78°; hydrogen bond O8-H···N1 2.10 Å,8.26
3,N1-C2-C3-Cl4 2°; N1-C2-C5-C6 3°; C2-C5-C6-C7 178°; C5-C6-C7-O8 -60°; C6-C7-O8-H18 -68°,9.30
4,N1-C2-C3-Cl4 131°; N1-C2-C5-C6 115°; C2-C5-C6-C7 -57°; C5-C6-C7-O8 -58°; C6-C7-O8-H18 176°,11.89
5,N1-C2-C3-Cl4 -4°; N1-C2-C5-C6 79°; C2-C5-C6-C7 -179°; C5-C6-C7-O8 59°; C6-C7-O8-H18 63°,14.25

18
N=C(CCl)CCCO conformer 1, 0.00 kJ/mol
N -0.279 -1.282 1.208
C 0.434 -0.262 0.952
C 0.734 0.871 1.902
Cl -0.101 0.742 3.459
C 1.031 -0.099 -0.420
C 0.048 0.533 -1.416
C -1.293 -0.192 -1.469
O -1.148 -1.592 -1.583
H -0.643 -1.243 2.160
H 0.444 1.817 1.448
H 1.803 0.903 2.104
H 1.936 0.509 -0.369
H 1.310 -1.087 -0.781
H 0.515 0.509 -2.400
H -0.130 1.584 -1.168
H -1.887 0.057 -0.585
H -1.851 0.144 -2.342
H -0.923 -1.912 -0.699

18
N=C(CCl)CCCO conformer 2, 8.26 kJ/mol
N 0.345 -0.565 -1.639
C -0.617 -0.383 -0.820
C -1.764 -1.348 -0.691
Cl -1.951 -1.906 0.995
C -0.634 0.863 0.023
C 0.324 0.822 1.224
C 1.749 0.434 0.852
O 2.247 1.168 -0.249
H 0.251 -1.447 -2.139
H -1.611 -2.228 -1.309
H -2.700 -0.865 -0.962
H -1.646 1.054 0.381
H -0.339 1.691 -0.620
H 0.327 1.818 1.668
H -0.046 0.126 1.978
H 2.409 0.639 1.694
H 1.804 -0.639 0.648
H 1.853 0.765 -1.034

18
N=C(CCl)CCCO conformer 3, 9.30 kJ/mol
N -1.122 0.543 -1.795
C -0.934 -0.420 -0.992
C -1.695 -1.728 -0.975
Cl -2.909 -1.868 -2.260
C 0.121 -0.344 0.078
C 0.847 0.988 0.139
C 1.855 1.028 1.271
O 1.253 0.840 2.547
H -1.869 0.313 -2.451
H -2.214 -1.839 -0.026
H -1.006 -2.562 -1.087
H 0.839 -1.153 -0.093
H -0.338 -0.562 1.046
H 1.355 1.177 -0.808
H 0.122 1.795 0.258
H 2.575 0.216 1.170
H 2.411 1.968 1.246
H 0.710 1.608 2.732

18
N=C(CCl)CCCO conformer 4, 11.89 kJ/mol
N 0.538 -2.006 0.826
C 0.743 -0.750 0.770
C 0.605 -0.004 2.071
Cl 1.999 1.071 2.382
C 1.031 0.038 -0.479
C -0.077 1.044 -0.800
C -1.433 0.389 -0.951
O -1.332 -0.583 -1.984
H 0.594 -2.406 -0.111
H 0.539 -0.714 2.887
H -0.275 0.635 2.061
H 1.972 0.573 -0.355
H 1.141 -0.658 -1.309
H 0.173 1.556 -1.729
H -0.137 1.807 -0.021
H -2.184 1.143 -1.200
H -1.730 -0.089 -0.011
H -2.167 -1.047 -2.049

## N=C(CCl)Cc1ccccc1

conformer,shape,energy above the lowest (kJ/mol)
1,N1-C2-C3-Cl4 2°; N1-C2-C5-C6 -108°; C2-C5-C6-C7 59°,0.00
2,N1-C2-C3-Cl4 122°; N1-C2-C5-C6 1°; C2-C5-C6-C7 93°,1.33
3,N1-C2-C3-Cl4 124°; N1-C2-C5-C6 122°; C2-C5-C6-C7 109°,2.55
4,N1-C2-C3-Cl4 -124°; N1-C2-C5-C6 -117°; C2-C5-C6-C7 71°,4.20